**Electron affinities of radicals, calculated (isolated molecules, 298.15 K, machine-learned potential, ±0.03 eV)**

{"radical": "[C]#CCCC=N", "anion": "[C-]#CCCC=N", "electron_affinity_ev": 3.060}
{"radical": "C=C(C)[CH]C(=O)CC(O)c1ccccc1", "anion": "C=C(C)[CH-]C(=O)CC(O)c1ccccc1", "electron_affinity_ev": 2.345}
{"radical": "C=C(C)CC(=O)[CH]C(O)c1ccccc1", "anion": "C=C(C)CC(=O)[CH-]C(O)c1ccccc1", "electron_affinity_ev": 2.468}
{"radical": "C=C(C)CC(=O)CC([O])c1ccccc1", "anion": "C=C(C)CC(=O)CC([O-])c1ccccc1", "electron_affinity_ev": 2.802}
{"radical": "[CH2]S(=O)c1ccc(C(F)F)o1", "anion": "[CH2-]S(=O)c1ccc(C(F)F)o1", "electron_affinity_ev": 2.289}
{"radical": "CCC([NH])Cc1nnc(OC(C#N)(COC)NC(C)=O)cc1Br", "anion": "CCC([NH-])Cc1nnc(OC(C#N)(COC)NC(C)=O)cc1Br", "electron_affinity_ev": 1.468}
{"radical": "CCC(N)Cc1nnc(OC(C#N)(COC)[N]C(C)=O)cc1Br", "anion": "CCC(N)Cc1nnc(OC(C#N)(COC)[N-]C(C)=O)cc1Br", "electron_affinity_ev": 3.877}
{"radical": "[CH2]C(=O)NC(C#N)(COC)Oc1cc(Br)c(CC(N)CC)nn1", "anion": "[CH2-]C(=O)NC(C#N)(COC)Oc1cc(Br)c(CC(N)CC)nn1", "electron_affinity_ev": 2.505}
{"radical": "CC(C)([S])CBr", "anion": "CC(C)([S-])CBr", "electron_affinity_ev": 2.669}
{"radical": "CSc1nc([O])cs1", "anion": "CSc1nc([O-])cs1", "electron_affinity_ev": 2.171}
{"radical": "[CH2]C(=O)OC1CN(Br)CCO1", "anion": "[CH2-]C(=O)OC1CN(Br)CCO1", "electron_affinity_ev": 2.124}